Electron affinities of radicals (computed, gas phase, 298.15 K, from a machine-learned potential, ±0.6 kcal/mol)

radical,anion,electron affinity (kcal/mol)
COC(=O)[C](CCN)C(=O)NCC1CC1,COC(=O)[C-](CCN)C(=O)NCC1CC1,63.8
COC(=O)C(CC[NH])C(=O)NCC1CC1,COC(=O)C(CC[NH-])C(=O)NCC1CC1,24.9
COC(=O)C(CCN)C(=O)[N]CC1CC1,COC(=O)C(CCN)C(=O)[N-]CC1CC1,71.6